## Computed reaction energies (gas phase, 298.15 K, machine-learned potential, ±3 kJ/mol)

reaction	reaction enthalpy (kJ/mol)
NC(=O)c1cc[nH]n1 + ClCl (chlorine) -> NC(=O)c1n[nH]cc1Cl + Cl (hydrogen chloride)	-96
NC(=O)c1cc[nH]n1 + ClCl (chlorine) -> NC(=O)c1cc(Cl)[nH]n1 + Cl (hydrogen chloride)	-108
NCc1cc(O)n[nH]1 + ClCl (chlorine) -> NC(Cl)c1cc(O)n[nH]1 + Cl (hydrogen chloride)	-139
NCc1cc(O)n[nH]1 + O[N+](=O)[O-] (nitric acid) -> NCc1[nH]nc(O)c1[N+](=O)[O-] + O (water)	-135
NCc1ccn[nH]1 + ClCl (chlorine) -> NCc1[nH]ncc1Cl + Cl (hydrogen chloride)	-112
NCc1ccn[nH]1 + O[N+](=O)[O-] (nitric acid) -> NCc1cc([N+](=O)[O-])n[nH]1 + O (water)	-115